**Proton affinities, computed (gas phase, 298.15 K, from a machine-learned potential, ±0.02 eV)**

**CS(=O)(=O)C=CC=C=O**

ion formed: atom, proton affinity (eV)
- CS(=O)(=[OH+])C=CC=C=O: O, 8.710
- CS(=O)(=O)C=CC=C=[OH+]: O, 6.833

**N#CCC=CC=C=O**

- [NH+]#CCC=CC=C=O: N, 8.281